A relaxed molecule, computed positions (Å). Atoms in no particular order

{"atoms": ["C", "H", "C", "C", "C", "H", "C", "H", "C", "H", "Cl", "C", "H", "C", "C", "H", "S", "H", "C", "C", "C", "H", "H"],
 "positions": [[-0.775, -0.309, -1.776], [1.343, 3.726, -0.883], [1.606, -0.123, -1.069], [-1.025, -0.955, 2.942], [0.398, 0.503, -1.381], [-0.62, 2.383, -1.558], [-2.034, -1.832, 2.663], [-2.363, -1.587, -1.367], [0.316, 1.895, -1.32], [1.688, -1.199, -1.108], [4.186, -0.144, -0.287], [-1.545, -1.02, -0.936], [-0.624, -0.687, 3.904], [1.418, 2.649, -0.936], [-2.286, -1.928, 1.272], [-3.047, -2.557, 0.833], [-0.374, -0.252, 1.525], [3.483, 2.602, -0.314], [2.62, 2.029, -0.615], [-1.464, -1.13, 0.51], [2.697, 0.645, -0.689], [-1.026, -0.325, -2.829], [-2.574, -2.383, 3.418]]}

SMILES: Clc1cccc(/C=C\c2cccs2)c1